# Calculated conformers (gas phase, atoms numbered as in the SMILES, hydrogens last, machine-learned potential, ±0.004 eV)

## O=S(=O)(NCS)c1cccc(C(F)(F)F)c1

| conformer | shape | ΔE (eV) |
| --- | --- | --- |
| 1 | O1-S2-N4-C5 179°; S2-N4-C5-S6 174°; N4-C5-S6-H20 -65°; O1-S2-C7-C8 -25°; C10-C11-C12-F13 114° | 0.000 |
| 2 | O1-S2-N4-C5 49°; S2-N4-C5-S6 -174°; N4-C5-S6-H20 64°; O1-S2-C7-C8 -21°; C10-C11-C12-F13 50° | 0.003 |
| 3 | O1-S2-N4-C5 -29°; S2-N4-C5-S6 179°; N4-C5-S6-H20 64°; O1-S2-C7-C8 -170°; C10-C11-C12-F13 15° | 0.037 |
| 4 | O1-S2-N4-C5 162°; S2-N4-C5-S6 -178°; N4-C5-S6-H20 -64°; O1-S2-C7-C8 37°; C10-C11-C12-F13 -117° | 0.038 |
| 5 | O1-S2-N4-C5 29°; S2-N4-C5-S6 -177°; N4-C5-S6-H20 -65°; O1-S2-C7-C8 -6°; C10-C11-C12-F13 -96° | 0.040 |

## FCO[SiH2]C(F)(F)F

| conformer | shape | ΔE (eV) |
| --- | --- | --- |
| 1 | F1-C2-O3-Si4 -54°; C2-O3-Si4-C5 -58°; O3-Si4-C5-F6 -178° | 0.000 |
| 2 | F1-C2-O3-Si4 -61°; C2-O3-Si4-C5 89°; O3-Si4-C5-F6 173° | 0.025 |
| 3 | F1-C2-O3-Si4 -179°; C2-O3-Si4-C5 -180°; O3-Si4-C5-F6 180° | 0.152 |

12
FCO[SiH2]C(F)(F)F conformer 1, 0.000 eV
F -0.8614 1.4377 -1.7408
C 0.1514 0.5112 -1.8041
O -0.2286 -0.6464 -1.1485
Si -0.7798 -0.7604 0.3856
C 0.5586 -0.0421 1.5635
F 0.1938 -0.1349 2.8545
F 1.7405 -0.6739 1.4437
F 0.7971 1.2636 1.3174
H 0.3203 0.2684 -2.8486
H 1.0286 0.9604 -1.3407
H -2.0055 0.0036 0.6375
H -0.9152 -2.1873 0.6804

12
FCO[SiH2]C(F)(F)F conformer 2, 0.025 eV
F -1.3619 1.6599 0.0956
C -0.5612 1.5217 1.2020
O 0.5411 0.7473 0.8916
Si 0.4734 -0.8017 0.3710
C 0.3289 -0.8965 -1.5408
F 0.4335 -2.1890 -1.9239
F 1.3115 -0.2265 -2.1659
F -0.8309 -0.4408 -2.0304
H -1.1673 1.0555 1.9794
H -0.2141 2.5077 1.4938
H 1.7473 -1.4392 0.7071
H -0.7001 -1.4983 0.9204

12
FCO[SiH2]C(F)(F)F conformer 3, 0.152 eV
F -0.5210 3.0606 -0.2378
C -0.7066 1.8593 -0.8445
O -0.1362 0.8895 -0.0341
Si -0.0683 -0.7124 -0.3040
C 0.8482 -1.4243 1.2176
F 0.9616 -2.7636 1.0977
F 2.0914 -0.9386 1.3518
F 0.2058 -1.1890 2.3713
H -0.2118 1.8958 -1.8162
H -1.7809 1.6999 -0.9471
H -1.4020 -1.3302 -0.3547
H 0.7197 -1.0469 -1.4999